## Geometry, computed (gas phase, Å, at the energy minimum)

### CCc1ccc(C2CCC2)[nH]1, C10H15N

Rotational constants (GHz): 2.206, 0.614, 0.533

26
CCc1ccc(C2CCC2)[nH]1 C10H15N
C 0.27 3.57 -0.23
C -0.35 2.90 0.99
C -0.89 1.53 0.70
C -2.17 1.04 0.70
C -2.11 -0.33 0.32
C -0.79 -0.64 0.09
C -0.14 -1.91 -0.31
C 0.88 -1.94 -1.48
C 1.66 -3.03 -0.72
C 0.96 -2.55 0.57
N -0.06 0.50 0.33
H 0.65 4.56 0.02
H 1.11 2.99 -0.62
H -0.46 3.67 -1.03
H -1.18 3.50 1.36
H 0.38 2.85 1.80
H -3.05 1.61 0.95
H -2.93 -1.01 0.22
H -0.92 -2.65 -0.50
H 1.44 -1.01 -1.53
H 0.50 -2.16 -2.48
H 2.74 -3.00 -0.76
H 1.32 -4.02 -1.00
H 0.66 -3.29 1.31
H 1.55 -1.77 1.07
H 0.94 0.58 0.24

### CP(C)[C@@H](Cl)Cc1cccs1, C8H12ClPS

Rotational constants (GHz): 1.204, 0.543, 0.467

23
CP(C)[C@@H](Cl)Cc1cccs1 C8H12ClPS
C 0.83 0.86 -1.32
P 0.89 -0.96 -1.08
C 2.66 -1.25 -1.46
C 0.96 -1.16 0.76
Cl 2.06 0.00 1.61
C -0.41 -1.16 1.43
C -1.27 0.03 1.12
C -2.32 0.06 0.24
C -2.90 1.35 0.12
C -2.28 2.27 0.92
S -1.00 1.58 1.81
H 1.04 1.04 -2.38
H -0.16 1.25 -1.10
H 1.57 1.37 -0.72
H 2.91 -2.29 -1.26
H 3.31 -0.60 -0.88
H 2.82 -1.06 -2.52
H 1.42 -2.13 0.93
H -0.94 -2.04 1.07
H -0.28 -1.27 2.51
H -2.65 -0.81 -0.31
H -3.74 1.59 -0.52
H -2.52 3.32 1.03

### C=C[C@@H](N)C(=O)NCOC(C)=O, C7H12N2O3

Rotational constants (GHz): 2.177, 0.424, 0.387

24
C=C[C@@H](N)C(=O)NCOC(C)=O C7H12N2O3
C 1.73 3.50 -1.70
C 0.63 2.78 -1.52
C 0.61 1.30 -1.24
N 1.89 0.68 -0.91
C -0.45 1.00 -0.17
O -1.54 1.54 -0.20
N -0.08 0.09 0.76
C -0.99 -0.39 1.74
O -1.67 -1.59 1.33
C -0.88 -2.68 1.30
C -1.65 -3.89 0.87
O 0.29 -2.66 1.57
H 2.72 3.06 -1.66
H 1.66 4.56 -1.89
H -0.35 3.24 -1.57
H 0.23 0.79 -2.13
H 2.43 1.30 -0.32
H 2.43 0.52 -1.74
H 0.81 -0.37 0.63
H -1.78 0.35 1.87
H -0.47 -0.59 2.67
H -1.00 -4.76 0.88
H -2.06 -3.73 -0.13
H -2.49 -4.05 1.55

### CC[C@@H]1C[C@@H](C(F)(F)F)C(=O)O1, C7H9F3O2

Rotational constants (GHz): 1.700, 0.616, 0.528

21
CC[C@@H]1C[C@@H](C(F)(F)F)C(=O)O1 C7H9F3O2
C -2.27 1.19 -1.65
C -1.89 0.56 -0.32
C -0.49 0.00 -0.31
C -0.07 -0.65 1.01
C 1.41 -0.33 1.12
C 2.29 -1.44 0.59
F 2.00 -1.74 -0.68
F 2.12 -2.55 1.31
F 3.58 -1.12 0.65
C 1.55 0.93 0.25
O 2.48 1.68 0.23
O 0.44 1.09 -0.49
H -2.21 0.46 -2.46
H -3.29 1.57 -1.62
H -1.61 2.02 -1.88
H -2.57 -0.26 -0.08
H -1.98 1.29 0.49
H -0.35 -0.68 -1.14
H -0.61 -0.19 1.84
H -0.28 -1.72 1.02
H 1.75 -0.11 2.12

### O=C(O)[C@@H](C[C@@H]1CO1)c1ccco1, C9H10O4

Rotational constants (GHz): 0.930, 0.688, 0.470

23
O=C(O)[C@@H](C[C@@H]1CO1)c1ccco1 C9H10O4
O 2.47 -0.41 1.86
C 1.31 -0.69 1.80
O 0.75 -1.65 2.55
C 0.29 -0.02 0.89
C 0.94 1.13 0.12
C -0.07 1.87 -0.70
C -0.08 3.33 -0.76
O -1.03 2.63 0.06
C -0.36 -1.02 0.00
C -1.65 -1.42 -0.17
C -1.63 -2.40 -1.21
C -0.33 -2.52 -1.59
O 0.46 -1.68 -0.87
H 1.46 -2.02 3.09
H -0.50 0.38 1.54
H 1.40 1.81 0.83
H 1.73 0.74 -0.52
H -0.52 1.32 -1.52
H 0.67 3.88 -0.21
H -0.51 3.83 -1.62
H -2.50 -1.05 0.38
H -2.46 -2.94 -1.62
H 0.17 -3.12 -2.33

### O=C(O)[C@@H](C[C@H]1CO1)c1ccco1, C9H10O4

Rotational constants (GHz): 1.277, 0.525, 0.442

23
O=C(O)[C@@H](C[C@H]1CO1)c1ccco1 C9H10O4
O -1.11 1.10 -2.09
C -0.12 0.50 -1.78
O 0.77 0.04 -2.68
C 0.30 0.14 -0.37
C -0.54 0.90 0.66
C -0.29 2.38 0.61
C -0.12 3.16 1.83
O 1.02 2.78 1.05
C 0.23 -1.33 -0.18
C 1.16 -2.28 0.11
C 0.46 -3.53 0.16
C -0.84 -3.24 -0.10
O -1.00 -1.90 -0.31
H 0.43 0.28 -3.55
H 1.35 0.43 -0.26
H -0.28 0.53 1.65
H -1.60 0.70 0.48
H -0.63 2.89 -0.29
H -0.20 2.66 2.78
H -0.34 4.22 1.82
H 2.21 -2.11 0.25
H 0.86 -4.50 0.36
H -1.73 -3.83 -0.16